# Bonds broken and formed (computed, isolated molecules, 298.15 K, bond dissociation enthalpies in kJ/mol, ±2 kJ/mol)

CON1CCC(CN)C1 + ClCl (chlorine) -> NCl + CON1CCC(CCl)C1: ΔH -15.0 kJ/mol
  broken: N-C in CON1CCC(CN)C1 359.8, Cl-Cl in ClCl (chlorine) 242.0
  formed: N-Cl in NCl 256.4, C-Cl in CON1CCC(CCl)C1 360.4

COC(=O)C1CC(=O)N(S)C1 + O (water) -> COC(=O)C1CC(=O)N(O)C1 + S (hydrogen sulfide): ΔH 121.7 kJ/mol
  broken: N-S in COC(=O)C1CC(=O)N(S)C1 295.8, O-H in O (water) 496.4
  formed: N-O in COC(=O)C1CC(=O)N(O)C1 290.0, S-H in S (hydrogen sulfide) 380.5